**Calculated electron affinities of radicals (isolated molecules, 298.15 K, from a machine-learned potential, ±1.9 kJ/mol)**

radical,anion,electron affinity (kJ/mol)
CC(C)C1C=C([NH])C1,CC(C)C1C=C([NH-])C1,132
CC1C=C(C([NH])=O)C1,CC1C=C(C([NH-])=O)C1,282